## Conformers of CS[C@@H]1CSCC[C@H](OC(=O)[C@@H]2CCNCO2)[C@@H]1C=O (computed, isolated molecules, atoms numbered as in the SMILES, hydrogens last, from a machine-learned potential, ±0.1 kcal/mol)

{"conformer": "1", "shape": "C1-S2-C3-C4 -156°; C7-C8-O9-C10 152°; C8-O9-C10-O11 1°; O9-C10-C12-C13 150°; C8-C18-C19-O20 -171°; C10 on C12 axial", "delta_e_kcal_per_mol": 0.00}
{"conformer": "2", "shape": "C1-S2-C3-C4 73°; C7-C8-O9-C10 159°; C8-O9-C10-O11 -5°; O9-C10-C12-C13 -64°; C8-C18-C19-O20 37°; C10 on C12 axial", "delta_e_kcal_per_mol": 1.01}
{"conformer": "3", "shape": "C1-S2-C3-C4 -73°; C7-C8-O9-C10 84°; C8-O9-C10-O11 1°; O9-C10-C12-C13 159°; C8-C18-C19-O20 -173°; C10 on C12 axial", "delta_e_kcal_per_mol": 1.20}
{"conformer": "4", "shape": "C1-S2-C3-C4 -147°; C7-C8-O9-C10 157°; C8-O9-C10-O11 0°; O9-C10-C12-C13 91°; C8-C18-C19-O20 -121°; C10 on C12 equatorial", "delta_e_kcal_per_mol": 1.94}
{"conformer": "5", "shape": "C1-S2-C3-C4 74°; C7-C8-O9-C10 78°; C8-O9-C10-O11 0°; O9-C10-C12-C13 134°; C8-C18-C19-O20 29°; C10 on C12 axial", "delta_e_kcal_per_mol": 2.00}